## Bond dissociation enthalpies (calculated, isolated molecules, 298.15 K, ±0.4 kcal/mol)

### O=[N+]([O-])CC=CO

bond: radicals formed | bond dissociation enthalpy (kcal/mol)
C-H: O=[N+]([O-])C[C]=CO + [H] | 113.9
C-O: [CH]=CC[N+](=O)[O-] + [OH] | 113.0
C-H: O=[N+]([O-])CC=[C]O + [H] | 110.0
C-C: [CH2][N+](=O)[O-] + [CH]=CO | 104.8
O-H: [O]C=CC[N+](=O)[O-] + [H] | 87.6
C-H: O=[N+]([O-])[CH]C=CO + [H] | 84.9
C-N: O=[N+][O-] + [CH2]C=CO | 47.5

### OB(O)CC=CCCl

B-O: [OH] + O[B]CC=CCCl | 150.3
O-H: [O]B(O)CC=CCCl + [H] | 114.8
C-H: OB(O)CC=[C]CCl + [H] | 109.4
C-H: OB(O)C[C]=CCCl + [H] | 107.8
C-C: [CH]=CCB(O)O + [CH2]Cl | 99.9
C-C: [CH2]B(O)O + [CH]=CCCl | 99.1
C-B: O[B]O + [CH2]C=CCCl | 90.3
C-H: OB(O)CC=C[CH]Cl + [H] | 84.5
C-H: OB(O)[CH]C=CCCl + [H] | 83.7
C-Cl: [CH2]C=CCB(O)O + [Cl] | 70.1

### OB(O)CC=CS

B-O: [OH] + O[B]CC=CS | 150.5
O-H: [O]B(O)CC=CS + [H] | 114.1
C-H: OB(O)C[C]=CS + [H] | 106.7
C-H: OB(O)CC=[C]S + [H] | 105.5
C-C: [CH2]B(O)O + [CH]=CS | 98.8
C-B: O[B]O + [CH2]C=CS | 88.4
C-S: [CH]=CCB(O)O + [SH] | 87.5
C-H: OB(O)[CH]C=CS + [H] | 81.7
S-H: OB(O)CC=C[S] + [H] | 78.0

### OB(O)CC=C[SiH3]

B-O: [OH] + O[B]CC=C[SiH3] | 149.7
O-H: [O]B(O)CC=C[SiH3] + [H] | 114.4
C-H: OB(O)C[C]=C[SiH3] + [H] | 104.7
C-H: OB(O)CC=[C][SiH3] + [H] | 103.4
C-Si: [CH]=CCB(O)O + [SiH3] | 97.6
C-C: [CH2]B(O)O + [CH]=C[SiH3] | 95.4
Si-H: OB(O)CC=C[SiH2] + [H] | 90.3
C-B: O[B]O + [CH2]C=C[SiH3] | 89.8
C-H: OB(O)[CH]C=C[SiH3] + [H] | 83.6

### OC=CCC(F)(F)F

C-F: OC=CC[C](F)F + [F] | 128.0
C-H: OC=[C]CC(F)(F)F + [H] | 111.9
C-O: [OH] + [CH]=CCC(F)(F)F | 109.9
C-H: O[C]=CCC(F)(F)F + [H] | 109.5
C-C: [CH]=CO + [CH2]C(F)(F)F | 105.0
C-H: OC=C[CH]C(F)(F)F + [H] | 86.3
C-C: [CH2]C=CO + F[C](F)F | 84.9
O-H: [O]C=CCC(F)(F)F + [H] | 83.6

### OCC=CBr

C-H: OCC=[C]Br + [H] | 108.4
C-H: OC[C]=CBr + [H] | 107.2
O-H: [O]CC=CBr + [H] | 105.2
C-C: [CH2]O + [CH]=CBr | 96.3
C-Br: [CH]=CCO + [Br] | 80.1
C-H: O[CH]C=CBr + [H] | 79.5
C-O: [OH] + [CH2]C=CBr | 77.5

### OCC=CCl

C-H: OC[C]=CCl + [H] | 109.9
C-H: OCC=[C]Cl + [H] | 108.8
O-H: [O]CC=CCl + [H] | 105.4
C-C: [CH2]O + [CH]=CCl | 98.3
C-Cl: [CH]=CCO + [Cl] | 94.9
C-H: O[CH]C=CCl + [H] | 79.5
C-O: [OH] + [CH2]C=CCl | 77.3

### OCCC=CC[SiH3]

C-H: OCC[C]=CC[SiH3] + [H] | 108.7
C-H: OCCC=[C]C[SiH3] + [H] | 108.0
O-H: [O]CCC=CC[SiH3] + [H] | 106.2
C-C: [CH2]CO + [CH]=CC[SiH3] | 102.5
C-C: [CH]=CCCO + [CH2][SiH3] | 99.5
C-O: [OH] + [CH2]CC=CC[SiH3] | 95.7
C-H: O[CH]CC=CC[SiH3] + [H] | 94.9
Si-H: OCCC=CC[SiH2] + [H] | 92.0
C-H: OC[CH]C=CC[SiH3] + [H] | 87.0
C-H: OCCC=C[CH][SiH3] + [H] | 86.6
C-Si: [CH2]C=CCCO + [SiH3] | 72.6
C-C: [CH2]O + [CH2]C=CC[SiH3] | 72.4